# Torsional energies (calculated, gas phase, the rest relaxed at each angle, atoms numbered as in the SMILES, hydrogens last, ±0.1 kcal/mol)

## CC(C)(C)/C=C/C#N

C1-C2-C5-C6 angle (degrees): torsional energy (kcal/mol)
0: 0.0
30: 1.1
60: 2.2
90: 1.2
120: 0.0
150: 1.1
180: 2.2
210: 1.1
240: 0.0
270: 1.2
300: 2.2
330: 1.1

## N#C[C@@H]1C=CCC[C@@H]1CCl

C7-C8-C9-Cl10 angle (degrees): torsional energy (kcal/mol)
0: 6.5
30: 4.1
60: 0.9
90: 2.0
120: 4.1
150: 1.8
180: 0.0
210: 3.4
240: 8.3
270: 7.3
300: 4.5
330: 4.9

## COc1ccc(O)cc1

C1-O2-C3-C4 angle (degrees): torsional energy (kcal/mol)
0: 0.0
30: 0.9
60: 2.2
90: 2.3
120: 2.2
150: 1.0
180: 0.0
210: 1.0
240: 2.2
270: 2.3
300: 2.2
330: 0.9